## Effects of one substituent (calculated, gas phase, 298.15 K, machine-learned potential, ±0.5 kcal/mol)

### Bond dissociation enthalpy

substituent: molecule; product; bond dissociation enthalpy (kcal/mol)
carbamoyl: NC(=O)CC#CCCO; NC(=O)CC#C[CH]CO + [H]; 89.4
aminomethyl: NCCC#CCCO; NCCC#C[CH]CO + [H]; 89.7
methylthio: CSCC#CCCO; CSCC#C[CH]CO + [H]; 90.0
methoxy: COCC#CCCO; COCC#C[CH]CO + [H]; 90.3
mercapto: OCCC#CCS; OC[CH]C#CCS + [H]; 90.3
benzyl: OCCC#CCCc1ccccc1; OC[CH]C#CCCc1ccccc1 + [H]; 90.3
dimethylamino: CN(C)CC#CCCO; CN(C)CC#C[CH]CO + [H]; 90.4
methylsulfonyl: CS(=O)(=O)CC#CCCO; CS(=O)(=O)CC#C[CH]CO + [H]; 90.4
chloro: OCCC#CCCl; OC[CH]C#CCCl + [H]; 90.4
acetamido: CC(=O)NCC#CCCO; CC(=O)NCC#C[CH]CO + [H]; 90.5
trifluoromethyl: OCCC#CCC(F)(F)F; OC[CH]C#CCC(F)(F)F + [H]; 90.9
carboxy: O=C(O)CC#CCCO; O=C(O)CC#C[CH]CO + [H]; 91.0

### Deprotonation enthalpy

substituent: molecule; product; deprotonation enthalpy (kcal/mol)
carboxy: C#CCNC(=O)NCC(=O)O; C#CC[N-]C(=O)NCC(=O)O; 335.3
bromo: C#CCNC(=O)NCBr; C#CC[N-]C(=O)NCBr; 342.8
carbamoyl: C#CCNC(=O)NCC(N)=O; C#CC[N-]C(=O)NCC(N)=O; 343.5
trifluoromethyl: C#CCNC(=O)NCC(F)(F)F; C#CC[N-]C(=O)NCC(F)(F)F; 347.6
fluoro: C#CCNC(=O)NCF; C#CC[N-]C(=O)NCF; 347.9
acetyl: C#CCNC(=O)NCC(C)=O; C#CC[N-]C(=O)NCC(C)=O; 349.3
phenyl: C#CCNC(=O)NCc1ccccc1; C#CC[N-]C(=O)NCc1ccccc1; 351.7
methoxy: C#CCNC(=O)NCOC; C#CC[N-]C(=O)NCOC; 351.8
vinyl: C#CCNC(=O)NCC=C; C#CC[N-]C(=O)NCC=C; 352.9
aminomethyl: C#CCNC(=O)NCCN; C#CC[N-]C(=O)NCCN; 353.4
isopropyl: C#CCNC(=O)NCC(C)C; C#CC[N-]C(=O)NCC(C)C; 354.2
cyclopropyl: C#CCNC(=O)NCC1CC1; C#CC[N-]C(=O)NCC1CC1; 354.2

### Proton affinity

substituent: molecule; product; proton affinity (kcal/mol)
trifluoromethyl: Nc1ccc(C(F)(F)F)nn1; Nc1ccc(C(F)(F)F)n[nH+]1; 217.0
carboxy: Nc1ccc(C(=O)O)nn1; Nc1ccc(C(=O)O)n[nH+]1; 217.5
formyl: Nc1ccc(C=O)nn1; Nc1ccc(C=O)n[nH+]1; 219.0
bromo: Nc1ccc(Br)nn1; Nc1ccc(Br)n[nH+]1; 221.5
ethynyl: C#Cc1ccc(N)nn1; C#Cc1ccc(N)[nH+]n1; 224.5
methylthio: CSc1ccc(N)nn1; CSc1ccc(N)[nH+]n1; 229.2
methyl: Cc1ccc(N)nn1; Cc1ccc(N)[nH+]n1; 229.6
ethyl: CCc1ccc(N)nn1; CCc1ccc(N)[nH+]n1; 230.3
isopropyl: CC(C)c1ccc(N)nn1; CC(C)c1ccc(N)[nH+]n1; 231.0
benzyl: Nc1ccc(Cc2ccccc2)nn1; Nc1ccc(Cc2ccccc2)n[nH+]1; 231.1
aminomethyl: NCc1ccc(N)nn1; NCc1ccc(N)[nH+]n1; 231.1
dimethylamino: CN(C)c1ccc(N)nn1; CN(C)c1ccc(N)[nH+]n1; 236.3